**Calculated bond lengths and angles (gas phase, atoms numbered as in the SMILES, hydrogens last)**

**CNC[C@H](C)[C@@]1(CO)C[C@H](Cl)C[C@H](C(F)(F)F)C1**

| bond | length (Å) |
| --- | --- |
| C1-N2 | 1.459 |
| N2-C3 | 1.460 |
| C3-C4 | 1.533 |
| C4-C5 | 1.533 |
| C4-C6 | 1.575 |
| C6-C7 | 1.549 |
| C7-O8 | 1.403 |
| C6-C9 | 1.537 |
| C9-C10 | 1.514 |
| C10-Cl11 | 1.795 |
| C10-C12 | 1.516 |
| C12-C13 | 1.528 |
| C13-C14 | 1.511 |
| C14-F15 | 1.339 |
| C14-F16 | 1.340 |
| C14-F17 | 1.341 |
| C13-C18 | 1.533 |
| C18-C6 | 1.545 |

| angle | value (degrees) |
| --- | --- |
| C1-N2-C3 | 112.3 |
| N2-C3-C4 | 113.4 |
| C3-C4-C5 | 106.7 |
| C3-C4-C6 | 115.4 |
| C5-C4-C6 | 116.9 |
| C4-C6-C7 | 109.4 |
| C4-C6-C9 | 114.7 |
| C4-C6-C18 | 111.9 |
| C7-C6-C9 | 106.6 |
| C7-C6-C18 | 104.8 |
| C9-C6-C18 | 108.9 |
| C6-C7-O8 | 115.5 |
| C6-C9-C10 | 112.9 |
| C9-C10-Cl11 | 109.7 |

**OCCc1cccc(CCc2nnon2)c1**

| bond | length (Å) |
| --- | --- |
| O1-C2 | 1.414 |
| C2-C3 | 1.531 |
| C3-C4 | 1.500 |
| C4:C5 | 1.396 |
| C5:C6 | 1.388 |
| C6:C7 | 1.392 |
| C7:C8 | 1.392 |
| C8-C9 | 1.505 |
| C9-C10 | 1.541 |
| C10-C11 | 1.484 |
| C11:N12 | 1.384 |
| N12:N13 | 1.254 |
| N13:O14 | 1.388 |
| O14:N15 | 1.358 |
| C8:C16 | 1.395 |
| C16:C4 | 1.392 |
| N15:C11 | 1.299 |

| angle | value (degrees) |
| --- | --- |
| O1-C2-C3 | 112.8 |
| C2-C3-C4 | 111.2 |
| C3-C4-C5 | 121.2 |
| C3-C4-C16 | 120.0 |
| C5-C4-C16 | 118.6 |
| C4-C5-C6 | 120.5 |
| C5-C6-C7 | 120.2 |
| C6-C7-C8 | 120.3 |
| C7-C8-C9 | 121.0 |
| C7-C8-C16 | 118.9 |
| C9-C8-C16 | 119.8 |
| C8-C9-C10 | 110.7 |
| C9-C10-C11 | 110.8 |
| C10-C11-N12 | 123.6 |